# Geometry (computed, isolated molecules, Å, at the energy minimum)

16
C5H9FO
H 0.25 -0.45 -1.89
H -1.72 -0.89 -0.11
H 0.84 -1.31 0.98
F -1.34 1.44 -0.98
C 0.67 -1.13 -1.15
O 0.01 1.69 0.82
H 1.74 -1.24 -1.35
H 0.21 -2.11 -1.28
H -1.30 -0.59 1.58
C -1.05 -0.34 0.55
H 1.54 1.14 -0.46
H 1.80 0.82 1.27
C -1.17 1.15 0.38
C 1.07 0.79 0.46
H -1.99 1.64 0.90
C 0.44 -0.60 0.26
SMILES: C[C@H]1CO[C@@H](F)C1

50
C19H29NO
H 1.58 4.25 0.37
O -0.27 3.35 0.58
H 0.50 4.38 -1.03
H 0.26 8.01 2.04
C 0.47 -0.60 -0.46
H 1.15 -6.12 0.05
C 0.72 -2.00 -0.82
C 0.03 2.08 0.20
H -1.21 -1.02 0.80
H -2.68 -7.10 0.34
H -1.02 5.85 0.25
N 0.02 -2.96 -0.37
H -1.87 -6.08 2.27
C -0.82 -4.92 -1.54
H 0.51 -5.26 2.49
H -0.06 5.60 1.70
C -0.07 -5.16 1.57
H 1.73 2.49 -1.07
C -1.09 -6.30 1.54
H 2.10 0.13 -1.64
C 0.38 -4.30 -0.82
H 1.43 6.31 -1.76
C 1.08 1.74 -0.66
H -2.85 -5.51 -1.34
C -2.01 -5.31 -0.67
H -2.31 -4.47 -0.04
C 0.89 -5.11 0.38
H -1.11 -7.23 -0.41
C 0.54 4.40 0.06
C -0.80 1.08 0.72
H 1.20 -4.25 -1.54
H -0.47 -5.80 -2.08
C 0.94 7.14 -1.24
H -0.62 -7.23 1.87
H -0.06 7.25 -1.66
H -0.70 8.36 0.60
C 1.28 0.40 -0.98
C -0.58 -0.24 0.40
H 1.82 -4.64 0.70
H 1.56 -2.17 -1.51
C 0.00 5.70 0.62
H -1.60 1.37 1.38
C 0.86 6.91 0.27
H 1.51 8.05 -1.46
H -0.59 -4.20 1.63
H -1.14 -4.20 -2.30
C -1.74 -6.56 0.17
C 0.30 8.15 0.96
H 0.92 9.02 0.75
H 1.87 6.73 0.65
SMILES: CC(C)CCOc1ccc(/C=N/C2CCCCCC2)cc1

23
C8H12O3
H -4.35 -0.06 -0.18
C -1.69 -0.78 0.47
H -4.23 -2.53 1.16
C -4.01 -1.46 1.12
H 4.47 1.31 -1.82
H -1.99 -0.52 -0.54
C -2.55 -1.25 1.37
C 2.37 2.00 -1.56
H 1.95 0.79 0.85
C 3.68 1.43 -1.10
H 4.02 1.69 -0.10
O 0.22 -0.83 1.91
C 2.48 0.54 -1.22
C 1.84 0.06 0.04
H -2.18 -1.51 2.35
H 2.46 -0.16 -2.04
H 2.27 -0.88 0.38
O 0.44 -0.14 -0.22
H 1.83 2.63 -0.88
O -4.46 -1.02 -0.15
C -0.27 -0.60 0.83
H -4.58 -0.99 1.93
H 2.28 2.27 -2.60
SMILES: O=C(/C=C/CO)OCC1CC1